# Conformers of C=C(C#CC)/C=C/N(C)C (computed, isolated molecules, atoms numbered as in the SMILES, hydrogens last, machine-learned potential, ±0.4 kJ/mol)

| conformer | shape | ΔE (kJ/mol) |
| --- | --- | --- |
| 1 | C1-C2-C6-C7 -179°; C6-C7-N8-C9 150° | 0.0 |
| 2 | C1-C2-C6-C7 32°; C6-C7-N8-C9 -7° | 12.4 |
| 3 | C1-C2-C6-C7 35°; C6-C7-N8-C9 11° | 15.6 |